## Calculated isomers of C7H11BrF2S (gas phase, 298.15 K, from a machine-learned potential, ±0.9 kJ/mol)

isomer: ΔH relative to the lowest isomer listed (kJ/mol)
- F[C@H]1CCC[C@@H](Br)CS[C@@H]1F: 9.6
- F[C@H]1CCC[C@H](Br)CS[C@@H]1F: 6.0
- F[C@H]1CCC[C@@H](Br)CS[C@H]1F: 0.0
- F[C@H]1CCC[C@H](Br)CS[C@H]1F: 3.8